**Calculated geometry (isolated molecules, Å, at the energy minimum)**

C1C[C@H]2NCN(CO[C@]34CCCN[C@@H]3CNCC4)[C@@H]2C1, C15H28N4O

Rotational constants (GHz): 0.550, 0.242, 0.205

48
C1C[C@H]2NCN(CO[C@]34CCCN[C@@H]3CNCC4)[C@@H]2C1
C -1.2372 -0.0803 -4.1523
C -0.4113 1.2468 -4.1496
C 0.8037 0.8296 -3.3444
N 1.6442 1.7449 -2.5828
C 2.0824 0.9637 -1.3979
N 1.3661 -0.3314 -1.4754
C 1.1503 -0.9626 -0.2158
O 0.3445 -0.1443 0.6224
C 0.0518 -0.6358 1.9364
C -0.7291 -1.9475 1.8734
C -2.0202 -1.7669 1.0819
C -2.8347 -0.6059 1.6517
N -2.0830 0.6410 1.7741
C -0.8613 0.4460 2.5405
C -0.1127 1.7582 2.6951
N 1.0683 1.5425 3.5269
C 2.0011 0.6026 2.9141
C 1.3183 -0.7487 2.7809
C 0.1875 0.0021 -2.2524
C -0.6424 -0.9959 -3.0305
H -1.1749 -0.5771 -5.1187
H -2.2905 0.1247 -3.9698
H -0.9444 2.0437 -3.6312
H -0.1811 1.5888 -5.1567
H 1.4053 0.1461 -3.9603
H 2.4479 2.0416 -3.1162
H 1.8075 1.5048 -0.4888
H 3.1603 0.7864 -1.3923
H 2.1210 -1.1465 0.2532
H 0.6572 -1.9215 -0.3948
H -0.9644 -2.2403 2.9005
H -0.1130 -2.7474 1.4571
H -1.7816 -1.5583 0.0359
H -2.6120 -2.6842 1.1041
H -3.1887 -0.8717 2.6520
H -3.7162 -0.4182 1.0388
H -1.8184 0.9537 0.8456
H -1.1467 0.1039 3.5404
H -0.7669 2.4782 3.1837
H 0.1370 2.1421 1.6960
H 1.5311 2.4254 3.6921
H 2.8783 0.5171 3.5548
H 2.3384 0.9359 1.9218
H 1.0349 -1.1015 3.7747
H 2.0003 -1.4886 2.3575
H -0.4879 0.6550 -1.6784
H 0.0017 -1.7680 -3.4529
H -1.4205 -1.4821 -2.4443

C1C[C@H]2NCN[C@H]3CCS[C@@]23C1, C9H16N2S

Rotational constants (GHz): 1.150, 0.942, 0.696

28
C1C[C@H]2NCN[C@H]3CCS[C@@]23C1
C -1.7690 1.6563 -1.1699
C -0.8577 2.3040 -0.0944
C 0.3446 1.3751 -0.0513
N 1.2653 1.4772 1.0552
C 2.2870 0.4448 0.8845
N 1.8155 -0.9261 0.7119
C 0.8039 -1.0891 -0.3346
C 0.0915 -2.4177 -0.1546
C -0.8035 -2.2775 1.0811
S -1.3047 -0.5207 1.1807
C -0.2786 -0.0121 -0.2571
C -1.1638 0.2587 -1.4700
H -1.8127 2.2623 -2.0728
H -2.7862 1.5544 -0.7981
H -1.3507 2.3056 0.8798
H -0.5809 3.3299 -0.3266
H 0.9389 1.5546 -0.9580
H 0.7600 1.3071 1.9195
H 2.8644 0.7124 -0.0029
H 2.9560 0.4629 1.7419
H 1.4252 -1.2394 1.5923
H 1.3038 -1.0265 -1.3065
H -0.5214 -2.6144 -1.0339
H 0.8009 -3.2366 -0.0366
H -0.2748 -2.5436 1.9954
H -1.6923 -2.8988 1.0143
H -0.5348 0.2989 -2.3641
H -1.9259 -0.5015 -1.6251

C1C[C@H]2NCN[C@@H]3CCS[C@]23C1, C9H16N2S

Rotational constants (GHz): 1.135, 0.936, 0.645

28
C1C[C@H]2NCN[C@@H]3CCS[C@]23C1
C 0.7916 -2.5065 0.3665
C -0.0061 -1.9777 1.5617
C -0.6129 -0.6395 1.1025
N -0.3607 0.4129 2.0762
C -0.8350 1.7183 1.6250
N -0.7554 1.9552 0.1789
C 0.3211 1.1814 -0.4247
C 0.4442 1.4618 -1.9122
C -0.7518 0.8055 -2.5932
S -1.0775 -0.7331 -1.6631
C 0.0576 -0.3252 -0.2737
C 1.2938 -1.2281 -0.2957
H 0.1366 -3.0357 -0.3286
H 1.5893 -3.1876 0.6577
H 0.6664 -1.7819 2.3997
H -0.7647 -2.6726 1.9151
H -1.6937 -0.7136 0.9751
H 0.6333 0.4554 2.2637
H -1.8783 1.8432 1.9159
H -0.2472 2.4729 2.1484
H -1.6271 1.6556 -0.2427
H 1.2505 1.4450 0.0878
H 0.4773 2.5332 -2.1061
H 1.3660 1.0101 -2.2807
H -1.6346 1.4414 -2.5516
H -0.5533 0.5594 -3.6330
H 1.6956 -1.3737 -1.2963
H 2.0749 -0.7763 0.3272

C1C[C@H]2NCN[C@H]3COCC[C@]23C1, C10H18N2O

Rotational constants (GHz): 1.213, 0.825, 0.595

31
C1C[C@H]2NCN[C@H]3COCC[C@]23C1
C -1.7102 0.6444 -1.6231
C -0.5077 0.0551 -2.3957
C 0.6334 0.0525 -1.3878
N 1.2696 1.3741 -1.3778
C 2.0873 1.5963 -0.2092
N 1.3315 1.4197 1.0337
C 0.8821 0.0394 1.1139
C 0.2099 -0.2849 2.4341
O -0.0820 -1.6691 2.4943
C -0.9754 -2.0632 1.4649
C -0.4365 -1.7514 0.0744
C -0.0608 -0.2715 -0.0503
C -1.3205 0.6116 -0.1257
H -2.6113 0.0623 -1.8095
H -1.9291 1.6622 -1.9437
H -0.2437 0.6301 -3.2819
H -0.7197 -0.9637 -2.7171
H 1.4059 -0.6865 -1.6191
H 0.5518 2.0888 -1.4095
H 2.9291 0.8911 -0.2645
H 2.4835 2.6097 -0.2391
H 1.9296 1.6313 1.8245
H 1.7352 -0.6562 1.0219
H 0.8737 -0.0756 3.2731
H -0.7016 0.3120 2.5556
H -1.1205 -3.1341 1.5912
H -1.9429 -1.5712 1.6176
H 0.4466 -2.3690 -0.1103
H -1.1921 -2.0256 -0.6660
H -1.0825 1.6096 0.2399
H -2.1325 0.2317 0.4912

C1C[C@H]2NCN[C@@H]3COCC[C@]23C1, C10H18N2O

Rotational constants (GHz): 1.227, 0.812, 0.608

31
C1C[C@H]2NCN[C@@H]3COCC[C@]23C1
C -1.6256 -1.3886 1.3620
C -2.3971 -0.2818 0.6501
C -1.3008 0.6606 0.1655
N -0.8697 1.5153 1.2671
C 0.1507 2.4666 0.8541
N 1.1545 1.7510 0.0669
C 1.1815 0.3230 0.3508
C 2.4122 -0.3332 -0.2567
O 2.4203 -0.3583 -1.6669
C 1.2913 -1.0609 -2.1567
C 0.0126 -0.3580 -1.7464
C -0.1151 -0.2708 -0.2234
C -0.4444 -1.6405 0.4207
H -2.2202 -2.2835 1.5397
H -1.2689 -1.0202 2.3234
H -2.9297 -0.6905 -0.2117
H -3.1281 0.2235 1.2833
H -1.6196 1.2510 -0.7047
H -1.6605 2.0163 1.6490
H -0.2587 3.2731 0.2295
H 0.5704 2.9169 1.7605
H 2.0661 2.1660 0.1944
H 1.2142 0.1121 1.4297
H 2.4838 -1.3587 0.1292
H 3.3126 0.2022 0.0468
H 1.3099 -2.0931 -1.7803
H 1.3967 -1.0904 -3.2390
H 0.0378 0.6504 -2.1610
H -0.8545 -0.8780 -2.1623
H -0.7348 -2.3533 -0.3548
H 0.4131 -2.0681 0.9414